Electron affinities of radicals, calculated (isolated molecules, 298.15 K, ±0.5 kcal/mol)

{"radical": "[O]P(=O)(O)OCC(O)C=O", "anion": "O=CC(O)COP(=O)([O-])O", "electron_affinity_kcal_per_mol": 108.8}
{"radical": "[O]P(=O)(O)OC(CO)C1CO1", "anion": "O=P([O-])(O)OC(CO)C1CO1", "electron_affinity_kcal_per_mol": 109.7}